Bond dissociation enthalpy by substituent (calculated, isolated molecules, 298.15 K, from a machine-learned potential, ±0.5 kcal/mol):

substituent	molecule	product	bond dissociation enthalpy (kcal/mol)
benzyl	O=CCOC(=O)NCCc1ccccc1	[O]CC=O + O=[C]NCCc1ccccc1	99.5
vinyl	C=CCNC(=O)OCC=O	C=CCN[C]=O + [O]CC=O	99.7
methoxy	COCNC(=O)OCC=O	COCN[C]=O + [O]CC=O	100.5
dimethylamino	CN(C)CNC(=O)OCC=O	CN(C)CN[C]=O + [O]CC=O	99.2
methylthio	CSCNC(=O)OCC=O	CSCN[C]=O + [O]CC=O	100.7
methylsulfonyl	CS(=O)(=O)CNC(=O)OCC=O	CS(=O)(=O)CN[C]=O + [O]CC=O	102.5
hydroxymethyl	O=CCOC(=O)NCCO	[O]CC=O + O=[C]NCCO	100.0
formyl	O=CCNC(=O)OCC=O	O=[C]NCC=O + [O]CC=O	99.8
cyano	N#CCNC(=O)OCC=O	N#CCN[C]=O + [O]CC=O	100.6
nitro	O=CCOC(=O)NC[N+](=O)[O-]	[O]CC=O + O=[C]NC[N+](=O)[O-]	102.2
acetyl	CC(=O)CNC(=O)OCC=O	CC(=O)CN[C]=O + [O]CC=O	99.7
trifluoromethyl	O=CCOC(=O)NCC(F)(F)F	[O]CC=O + O=[C]NCC(F)(F)F	100.6
aminomethyl	NCCNC(=O)OCC=O	NCCN[C]=O + [O]CC=O	98.5
cyclopropyl	O=CCOC(=O)NCC1CC1	[O]CC=O + O=[C]NCC1CC1	99.6
H	CNC(=O)OCC=O	CN[C]=O + [O]CC=O	99.5
methyl	CCNC(=O)OCC=O	CCN[C]=O + [O]CC=O	99.7
fluoro	O=CCOC(=O)NCF	[O]CC=O + O=[C]NCF	99.6
carboxy	O=CCOC(=O)NCC(=O)O	[O]CC=O + O=[C]NCC(=O)O	99.8
mercapto	O=CCOC(=O)NCS	[O]CC=O + O=[C]NCS	100.5
phenyl	O=CCOC(=O)NCc1ccccc1	[O]CC=O + O=[C]NCc1ccccc1	100.4

substituent	molecule	product	bond dissociation enthalpy (kcal/mol)
methylsulfonyl	CCCS(C)(=O)=O	[CH2]C + [CH2]S(C)(=O)=O	92.3
dimethylphosphino	CCCP(C)C	[CH2]C + [CH2]P(C)C	83.3
4-nitrophenyl	CCCc1ccc([N+](=O)[O-])cc1	[CH2]C + [CH2]c1ccc([N+](=O)[O-])cc1	76.6
hydroxy	1-propanol, CCCO	[CH2]C + [CH2]O	85.8
mercapto	CCCS	[CH2]C + [CH2]S	82.8
4-chlorophenyl	CCCc1ccc(Cl)cc1	[CH2]C + [CH2]c1ccc(Cl)cc1	76.7
formyl	CCCC=O	[CH2]C + [CH2]C=O	82.2
cyanomethyl	CCCCC#N	[CH2]C + [CH2]CC#N	90.3
vinyl	C=CCCC	[CH2]C=C + [CH2]C	74.1
trifluoromethyl	CCCC(F)(F)F	[CH2]C + [CH2]C(F)(F)F	92.8
4-methoxyphenyl	CCCc1ccc(OC)cc1	[CH2]C + [CH2]c1ccc(OC)cc1	76.2
allyl	C=CCCCC	[CH2]CC=C + [CH2]C	88.7
trifluoromethoxy	CCCOC(F)(F)F	[CH2]C + [CH2]OC(F)(F)F	91.0
2-oxopropyl	CCCCC(C)=O	[CH2]C + [CH2]CC(C)=O	88.6
chloromethyl	CCCCCl	[CH2]C + [CH2]CCl	88.6
H	propane, CCC	[CH3] + [CH2]C	89.0
methoxymethyl	CCCCOC	[CH2]C + [CH2]COC	89.4
cyano	CCCC#N	[CH2]C + [CH2]C#N	83.1
aminomethyl	CCCCN	[CH2]C + [CH2]CN	88.6
carboxy	CCCC(=O)O	[CH2]C + [CH2]C(=O)O	85.6

substituent	molecule	product	bond dissociation enthalpy (kcal/mol)
acetyl	CC(=O)C(=O)CC1CC1	CC(=O)[C]=O + [CH2]C1CC1	80.9
hydroxy	carboxymethylcyclopropane, O=C(O)CC1CC1	O=[C]O + [CH2]C1CC1	89.8
propargyl	C#CCC(=O)CC1CC1	C#CC[C]=O + [CH2]C1CC1	82.2
isopropyl	CC(C)C(=O)CC1CC1	CC(C)[C]=O + [CH2]C1CC1	79.6
ethynyl	C#CC(=O)CC1CC1	C#C[C]=O + [CH2]C1CC1	80.8
dimethylphosphino	CP(C)C(=O)CC1CC1	CP(C)[C]=O + [CH2]C1CC1	73.5
chloro	O=C(Cl)CC1CC1	O=[C]Cl + [CH2]C1CC1	84.4
benzyl	O=C(Cc1ccccc1)CC1CC1	O=[C]Cc1ccccc1 + [CH2]C1CC1	81.8
aminomethyl	NCC(=O)CC1CC1	NC[C]=O + [CH2]C1CC1	80.1
trifluoromethyl	O=C(CC1CC1)C(F)(F)F	O=[C]C(F)(F)F + [CH2]C1CC1	85.6
2-oxopropyl	CC(=O)CC(=O)CC1CC1	CC(=O)C[C]=O + [CH2]C1CC1	82.1
H	O=CCC1CC1	[CH]=O + [CH2]C1CC1	80.3
carboxymethyl	O=C(O)CC(=O)CC1CC1	O=[C]CC(=O)O + [CH2]C1CC1	82.5